Conformers, calculated (gas phase, atoms numbered as in the SMILES, hydrogens last, from a machine-learned potential, ±0.4 kJ/mol)

**C=C[C@@H]1CC[C@@H]2SCCCC[C@H]2[C@H]1CC**

conformer  shape                                                                                                                   relative energy (kJ/mol)
1          C1-C2-C3-C4 -123°; C12-C13-C14-C15 -174°; C2 on C3 axial; S7 on C6 equatorial; C11 on C12 equatorial; C14 on C13 axial  0.0
2          C1-C2-C3-C4 -10°; C12-C13-C14-C15 -165°; C2 on C3 axial; S7 on C6 equatorial; C11 on C12 equatorial; C14 on C13 axial   0.4
3          C1-C2-C3-C4 -8°; C12-C13-C14-C15 -65°; C2 on C3 axial; S7 on C6 equatorial; C11 on C12 equatorial; C14 on C13 axial     8.5
4          C1-C2-C3-C4 -124°; C12-C13-C14-C15 -173°; C2 on C3 axial; S7 on C6 equatorial; C11 on C12 equatorial; C14 on C13 axial  11.9

**COC(=O)c1ccc(C#N)s1**

conformer  shape                             relative energy (kJ/mol)
1          C1-O2-C3-O4 0°; O2-C3-C5-C6 180°  0.0
2          C1-O2-C3-O4 0°; O2-C3-C5-C6 1°    1.2

**[N-]=[N+]=NC(=O)Cc1ccco1**

conformer  shape                                                relative energy (kJ/mol)
1          N2-N3-C4-O5 1°; N3-C4-C6-C7 50°; C4-C6-C7-C8 -119°   0.0
2          N2-N3-C4-O5 -1°; N3-C4-C6-C7 168°; C4-C6-C7-C8 108°  0.3
3          N2-N3-C4-O5 2°; N3-C4-C6-C7 88°; C4-C6-C7-C8 39°     2.9

**O[C@H](CCl)[C@@H](O)CCl**

conformer  shape                                                                                                                          relative energy (kJ/mol)
1          H9-O1-C2-C3 -52°; O1-C2-C3-Cl4 60°; O1-C2-C5-O6 180°; C2-C5-O6-H14 172°; C2-C5-C7-Cl8 -178°                                    0.0
2          H9-O1-C2-C3 -54°; O1-C2-C3-Cl4 62°; O1-C2-C5-O6 179°; C2-C5-O6-H14 79°; C2-C5-C7-Cl8 -67°                                      0.8
3          H9-O1-C2-C3 172°; O1-C2-C3-Cl4 -179°; O1-C2-C5-O6 -55°; C2-C5-O6-H14 171°; C2-C5-C7-Cl8 -173°; hydrogen bond O1-H···O6 2.17 Å  4.3
4          H9-O1-C2-C3 -59°; O1-C2-C3-Cl4 65°; O1-C2-C5-O6 -58°; C2-C5-O6-H14 42°; C2-C5-C7-Cl8 80°; hydrogen bond O6-H···O1 2.15 Å       7.8
5          H9-O1-C2-C3 65°; O1-C2-C3-Cl4 176°; O1-C2-C5-O6 -46°; C2-C5-O6-H14 35°; C2-C5-C7-Cl8 -57°; hydrogen bond O6-H···O1 2.15 Å      8.5

**CC#C[C@@](N)(O)CC(C)=O**

conformer  shape                                                                                                       relative energy (kJ/mol)
1          C3-C4-N5-H14 169°; C3-C4-O6-H16 66°; C3-C4-C7-C8 -63°; C4-C7-C8-C9 157°; hydrogen bond O6-H···O10 1.96 Å    0.0
2          C3-C4-N5-H14 169°; C3-C4-O6-H16 67°; C3-C4-C7-C8 -63°; C4-C7-C8-C9 156°; hydrogen bond O6-H···O10 1.95 Å    0.1
3          C3-C4-N5-H14 55°; C3-C4-O6-H16 177°; C3-C4-C7-C8 -179°; C4-C7-C8-C9 -168°; hydrogen bond O6-H···O10 2.07 Å  2.4
4          C3-C4-N5-H14 -35°; C3-C4-O6-H16 -80°; C3-C4-C7-C8 -176°; C4-C7-C8-C9 106°; hydrogen bond N5-H···O10 2.17 Å  4.7
5          C3-C4-N5-H14 -170°; C3-C4-O6-H16 -71°; C3-C4-C7-C8 56°; C4-C7-C8-C9 -112°                                   10.2

**CN(CCOc1cc(N)ccc1C[C@@H]1CN1)CNN**

conformer  shape                                                                                       relative energy (kJ/mol)
1          C1-N2-C3-C4 -169°; N2-C3-C4-O5 -79°; C3-C4-O5-C6 -178°; C4-O5-C6-C7 2°; C7-C8-N9-H28 29°    0.0
2          C1-N2-C3-C4 -73°; N2-C3-C4-O5 -174°; C3-C4-O5-C6 178°; C4-O5-C6-C7 2°; C7-C8-N9-H28 -30°    4.0
3          C1-N2-C3-C4 169°; N2-C3-C4-O5 -167°; C3-C4-O5-C6 -177°; C4-O5-C6-C7 -4°; C7-C8-N9-H28 157°  7.5
4          C1-N2-C3-C4 171°; N2-C3-C4-O5 -50°; C3-C4-O5-C6 -157°; C4-O5-C6-C7 -14°; C7-C8-N9-H28 -29°  7.7
5          C1-N2-C3-C4 84°; N2-C3-C4-O5 -177°; C3-C4-O5-C6 -177°; C4-O5-C6-C7 -2°; C7-C8-N9-H28 -28°   13.8